**Calculated proton affinities of CC(C)c1nccc(C(=O)Nc2nccc3c(C#N)cccc23)n1 (gas phase, 298.15 K, machine-learned potential, ±3 kJ/mol)**

ion formed: atom | proton affinity (kJ/mol)
- CC(C)c1nccc(C(=O)Nc2[nH+]ccc3c(C#N)cccc23)n1: N | 976.5
- CC(C)c1nccc(C(=O)Nc2nccc3c(C#N)cccc23)[nH+]1: N | 931.6
- CC(C)c1nc(C(=O)Nc2nccc3c(C#N)cccc23)cc[nH+]1: N | 910.3
- CC(C)c1nccc(C(=O)Nc2nccc3c(C#[NH+])cccc23)n1: N | 823.1